# Computed geometry and vibrations of CS(=O)(=O)[C@@H](C#N)CCCO, C6H11NO3S (gas phase, Å, at the energy minimum)

Vibrational wavenumbers, cm⁻¹: 46, 88, 129, 131, 138, 186, 196, 216, 255, 311, 329, 352, 365, 418, 480, 506, 530, 540, 557, 686, 783, 836, 883, 910, 976, 977, 986, 1018, 1069, 1113, 1125, 1168, 1184, 1237, 1270, 1303, 1332, 1358, 1376, 1394, 1396, 1409, 1446, 1458, 1463, 1485, 1494, 1524, 2290, 3022, 3049, 3050, 3063, 3078, 3089, 3100, 3110, 3166, 3186, 3769
Zero-point energy: 4.799 eV
Entropy at 298.15 K (vibrations below 60 cm^-1 counted as 60): 450.9 J/(mol K)
Rotational constants (GHz): 1.305, 0.805, 0.650

22
CS(=O)(=O)[C@@H](C#N)CCCO C6H11NO3S
S 0.7756 0.6746 -1.1898
C 0.6551 -1.1127 1.5259
C -1.5070 -0.6468 -1.6356
H 0.9394 -2.0667 1.9747
C -0.2079 -1.4265 0.3066
H -0.3043 1.1307 -3.2383
H 0.3245 -2.1041 -0.3605
H -0.9507 -0.7725 2.9218
O -0.4188 1.0094 2.1556
H 1.5833 -0.6269 1.2229
H -1.1203 -1.9337 0.6260
H 0.3353 1.4104 1.7092
O 1.6400 -0.2850 -1.8040
H 0.6257 -0.2069 3.4689
O 1.2750 1.5084 -0.1295
H -0.6445 2.3739 -1.9836
H 0.9519 2.3208 -2.7802
C 0.1071 1.7300 -2.4325
H -1.1960 0.5069 0.0919
N -2.1699 -0.9869 -2.5202
C -0.0315 -0.2827 2.5985
C -0.6622 -0.2138 -0.5278